## Electron affinities of radicals, computed (isolated molecules, 298.15 K, from a machine-learned potential, ±2 kJ/mol)

radical	anion	electron affinity (kJ/mol)
CCCOC(=O)[C](O)C(N)=O	CCCOC(=O)[C-](O)C(N)=O	194
CCCOC(=O)[C](O)C(=O)OC	CCCOC(=O)[C-](O)C(=O)OC	199
CCCOC(=O)[C](O)C#N	CCCOC(=O)[C-](O)C#N	202
CCCOC(=O)[C](O)C(C)=O	CCCOC(=O)[C-](O)C(C)=O	212
[CH2]C(=O)C(O)C(=O)OCCC	[CH2-]C(=O)C(O)C(=O)OCCC	244
CCCOC(=O)C([O])C(C)=O	CCCOC(=O)C([O-])C(C)=O	259
CCCOC(=O)C([O])C(=O)OC	CCCOC(=O)C([O-])C(=O)OC	265
CCCOC(=O)C([O])C(N)=O	CCCOC(=O)C([O-])C(N)=O	284
CCCOC(=O)C([O])C#N	CCCOC(=O)C([O-])C#N	320
CCCOC(=O)C(O)C([NH])=O	CCCOC(=O)C(O)C([NH-])=O	343